Conformers, calculated (isolated molecules, atoms numbered as in the SMILES, hydrogens last, machine-learned potential, ±0.004 eV)

CSc1cccc(OCC2CC2)c1:

conformer: shape | ΔE (eV)
- 1: C1-S2-C3-C4 -179°; C6-C7-O8-C9 1°; C7-O8-C9-C10 -180°; O8-C9-C10-C11 152° | 0.000
- 2: C1-S2-C3-C4 0°; C6-C7-O8-C9 176°; C7-O8-C9-C10 -176°; O8-C9-C10-C11 -37° | 0.028
- 3: C1-S2-C3-C4 -56°; C6-C7-O8-C9 -177°; C7-O8-C9-C10 178°; O8-C9-C10-C11 152° | 0.049
- 4: C1-S2-C3-C4 -117°; C6-C7-O8-C9 179°; C7-O8-C9-C10 -179°; O8-C9-C10-C11 -151° | 0.051
- 5: C1-S2-C3-C4 -117°; C6-C7-O8-C9 -176°; C7-O8-C9-C10 178°; O8-C9-C10-C11 83° | 0.052

C/N=C(/Cc1ccc(F)cc1)OC:

- 1: N2-C3-C4-C5 103°; C3-C4-C5-C6 137°; N2-C3-O12-C13 174° | 0.000
- 2: N2-C3-C4-C5 0°; C3-C4-C5-C6 -89°; N2-C3-O12-C13 -179° | 0.087

NC(=O)c1nc(CO[C@]23SCN[C@H]2S3)no1:

- 1: H17-N1-C2-O3 178°; N1-C2-C4-N5 -1°; N5-C6-C7-O8 62°; C6-C7-O8-C9 62°; C7-O8-C9-S10 -90° | 0.000
- 2: H17-N1-C2-O3 -178°; N1-C2-C4-N5 2°; N5-C6-C7-O8 -64°; C6-C7-O8-C9 -75°; C7-O8-C9-S10 -70° | 0.023
- 3: H17-N1-C2-O3 -1°; N1-C2-C4-N5 2°; N5-C6-C7-O8 -66°; C6-C7-O8-C9 173°; C7-O8-C9-S10 -77° | 0.032
- 4: H17-N1-C2-O3 -1°; N1-C2-C4-N5 1°; N5-C6-C7-O8 -67°; C6-C7-O8-C9 -178°; C7-O8-C9-S10 -75° | 0.032
- 5: H17-N1-C2-O3 1°; N1-C2-C4-N5 2°; N5-C6-C7-O8 71°; C6-C7-O8-C9 69°; C7-O8-C9-S10 61° | 0.066

CC(C)(C)CNC(=O)[C@H](N)C(F)(F)F:

- 1: C1-C2-C5-N6 60°; C2-C5-N6-C7 -102°; C5-N6-C7-O8 0°; N6-C7-C9-N10 -18°; C7-C9-N10-H28 -76° | 0.000
- 2: C1-C2-C5-N6 62°; C2-C5-N6-C7 -100°; C5-N6-C7-O8 -3°; N6-C7-C9-N10 25°; C7-C9-N10-H28 68° | 0.005
- 3: C1-C2-C5-N6 -60°; C2-C5-N6-C7 100°; C5-N6-C7-O8 4°; N6-C7-C9-N10 173°; C7-C9-N10-H28 14°; hydrogen bond N10-H···O8 2.06 Å | 0.010
- 4: C1-C2-C5-N6 61°; C2-C5-N6-C7 -102°; C5-N6-C7-O8 3°; N6-C7-C9-N10 -154°; C7-C9-N10-H28 -159° | 0.020

C=CCS(=O)(=O)NCCN:

- 1: C1-C2-C3-S4 -111°; C2-C3-S4-O5 177°; C3-S4-N7-C8 -102°; S4-N7-C8-C9 -89°; N7-C8-C9-N10 -56° | 0.000
- 2: C1-C2-C3-S4 -113°; C2-C3-S4-O5 -52°; C3-S4-N7-C8 -103°; S4-N7-C8-C9 -174°; N7-C8-C9-N10 57° | 0.013
- 3: C1-C2-C3-S4 -109°; C2-C3-S4-O5 178°; C3-S4-N7-C8 -108°; S4-N7-C8-C9 -80°; N7-C8-C9-N10 -50° | 0.045
- 4: C1-C2-C3-S4 -114°; C2-C3-S4-O5 52°; C3-S4-N7-C8 -99°; S4-N7-C8-C9 -89°; N7-C8-C9-N10 -56° | 0.045

O=Cc1cccc(C(=O)O)c1:

- 1: O1-C2-C3-C4 1°; C6-C7-C8-O9 180°; C7-C8-O10-H16 -180° | 0.000
- 2: O1-C2-C3-C4 -1°; C6-C7-C8-O9 0°; C7-C8-O10-H16 180° | 0.002
- 3: O1-C2-C3-C4 -180°; C6-C7-C8-O9 -180°; C7-C8-O10-H16 180° | 0.034
- 4: O1-C2-C3-C4 -180°; C6-C7-C8-O9 14°; C7-C8-O10-H16 5° | 0.261
- 5: O1-C2-C3-C4 0°; C6-C7-C8-O9 -160°; C7-C8-O10-H16 8° | 0.282